# Conformers, calculated (isolated molecules, atoms numbered as in the SMILES, hydrogens last, from a machine-learned potential, ±0.1 kcal/mol)

## CP(C)[C@@H]1CC[C@H]2[C@@H](N)CS[C@@H]3CCCC[C@]321

conformer: shape | energy above the lowest (kcal/mol)
- 1: C1-P2-C4-C5 -169°; C7-C8-N9-H31 -174° | 0.00
- 2: C1-P2-C4-C5 -62°; C7-C8-N9-H31 -55° | 0.54
- 3: C1-P2-C4-C5 -169°; C7-C8-N9-H31 -168° | 1.69
- 4: C1-P2-C4-C5 -169°; C7-C8-N9-H31 -55° | 1.91
- 5: C1-P2-C4-C5 -61°; C7-C8-N9-H31 -177° | 2.47

## C[C@@H]1CCC[C@@H](NC(=O)NC2CCCCC2)C1

- 1: C5-C6-N7-C8 -163°; C6-N7-C8-O9 12°; N7-C8-N10-C11 -167°; C8-N10-C11-C12 -160°; C1 on C2 equatorial; N7 on C6 axial; N10 on C11 equatorial | 0.00
- 2: C5-C6-N7-C8 -159°; C6-N7-C8-O9 -10°; N7-C8-N10-C11 167°; C8-N10-C11-C12 -75°; C1 on C2 equatorial; N7 on C6 axial; N10 on C11 equatorial | 0.23
- 3: C5-C6-N7-C8 -157°; C6-N7-C8-O9 -11°; N7-C8-N10-C11 170°; C8-N10-C11-C12 81°; C1 on C2 equatorial; N7 on C6 axial; N10 on C11 axial | 1.53
- 4: C5-C6-N7-C8 -130°; C6-N7-C8-O9 5°; N7-C8-N10-C11 27°; C8-N10-C11-C12 -174°; C1 on C2 equatorial; N7 on C6 axial; N10 on C11 equatorial | 1.57
- 5: C5-C6-N7-C8 -76°; C6-N7-C8-O9 -7°; N7-C8-N10-C11 -171°; C8-N10-C11-C12 72°; C1 on C2 equatorial; N7 on C6 axial; N10 on C11 axial | 1.66

## CC(=O)[C@@H]1CCC[C@@H](CCOCCO)CC1

- 1: C1-C2-C4-C5 -160°; C7-C8-C9-C10 -57°; C8-C9-C10-O11 84°; C9-C10-O11-C12 -178°; C10-O11-C12-C13 -174° | 0.00
- 2: C1-C2-C4-C5 49°; C7-C8-C9-C10 -57°; C8-C9-C10-O11 -51°; C9-C10-O11-C12 -68°; C10-O11-C12-C13 -167° | 0.50
- 3: C1-C2-C4-C5 49°; C7-C8-C9-C10 -59°; C8-C9-C10-O11 -171°; C9-C10-O11-C12 -179°; C10-O11-C12-C13 174° | 0.58
- 4: C1-C2-C4-C5 -65°; C7-C8-C9-C10 -57°; C8-C9-C10-O11 81°; C9-C10-O11-C12 -173°; C10-O11-C12-C13 -77°; hydrogen bond O14-H···O11 2.26 Å | 2.03
- 5: C1-C2-C4-C5 57°; C7-C8-C9-C10 -59°; C8-C9-C10-O11 77°; C9-C10-O11-C12 80°; C10-O11-C12-C13 175° | 2.05

## CC(=O)[C@@H]1CCC[C@H](CCOCCO)CC1

- 1: C1-C2-C4-C5 -174°; C7-C8-C9-C10 -178°; C8-C9-C10-O11 -57°; C9-C10-O11-C12 178°; C10-O11-C12-C13 -175° | 0.00
- 2: C1-C2-C4-C5 -169°; C7-C8-C9-C10 66°; C8-C9-C10-O11 172°; C9-C10-O11-C12 178°; C10-O11-C12-C13 -176° | 0.41
- 3: C1-C2-C4-C5 -145°; C7-C8-C9-C10 55°; C8-C9-C10-O11 170°; C9-C10-O11-C12 178°; C10-O11-C12-C13 -83°; hydrogen bond O14-H···O11 2.28 Å | 1.32
- 4: C1-C2-C4-C5 69°; C7-C8-C9-C10 -51°; C8-C9-C10-O11 -57°; C9-C10-O11-C12 179°; C10-O11-C12-C13 177° | 1.86
- 5: C1-C2-C4-C5 -171°; C7-C8-C9-C10 174°; C8-C9-C10-O11 78°; C9-C10-O11-C12 179°; C10-O11-C12-C13 -84°; hydrogen bond O14-H···O11 2.30 Å | 2.21

## Cc1ccc(C(=O)CC(=O)C2CC2)cc1

- 1: C4-C5-C6-O7 172°; C5-C6-C8-C9 79°; C6-C8-C9-O10 -118°; C8-C9-C11-C12 149° | 0.00
- 2: C4-C5-C6-O7 -5°; C5-C6-C8-C9 78°; C6-C8-C9-O10 -119°; C8-C9-C11-C12 151° | 0.00
- 3: C4-C5-C6-O7 -175°; C5-C6-C8-C9 -77°; C6-C8-C9-O10 121°; C8-C9-C11-C12 144° | 0.01
- 4: C4-C5-C6-O7 4°; C5-C6-C8-C9 -76°; C6-C8-C9-O10 122°; C8-C9-C11-C12 141° | 0.02
- 5: C4-C5-C6-O7 -180°; C5-C6-C8-C9 -177°; C6-C8-C9-O10 112°; C8-C9-C11-C12 -141° | 1.76

## NC(=O)C=C=CC(F)F

- 1: H10-N1-C2-O3 180°; N1-C2-C4-C5 0°; C5-C6-C7-F8 -117° | 0.00
- 2: H10-N1-C2-O3 170°; N1-C2-C4-C5 177°; C5-C6-C7-F8 -127° | 1.98
- 3: H10-N1-C2-O3 171°; N1-C2-C4-C5 178°; C5-C6-C7-F8 -12° | 2.66

14
NC(=O)C=C=CC(F)F conformer 1, 0.00 kcal/mol
N 0.0909 -1.7611 -1.3989
C 1.3497 -1.4389 -1.0152
O 2.3177 -2.1381 -1.2390
C 1.5060 -0.1458 -0.2781
C 0.5108 0.6557 0.0004
C -0.5240 1.4060 0.2723
C -1.3094 1.2200 1.5277
F -2.5804 0.8445 1.2186
F -1.4042 2.3973 2.1938
H -0.6915 -1.1683 -1.1995
H -0.0471 -2.6237 -1.8906
H 2.5198 0.0902 0.0136
H -0.8551 2.1878 -0.4000
H -0.8833 0.4743 2.1951

14
NC(=O)C=C=CC(F)F conformer 2, 1.98 kcal/mol
N 1.6277 -2.6126 0.5353
C 0.7528 -1.7492 -0.0518
O -0.1215 -2.1097 -0.8099
C 0.9542 -0.3232 0.3504
C 0.2297 0.6291 -0.1798
C -0.5173 1.5633 -0.6970
C -1.8097 1.9582 -0.0638
F -2.8052 1.9090 -0.9829
F -1.7401 3.2483 0.3628
H 2.4304 -2.2837 1.0355
H 1.6049 -3.5695 0.2338
H 1.7085 -0.0762 1.0874
H -0.2316 2.0862 -1.6006
H -2.0827 1.3298 0.7806

14
NC(=O)C=C=CC(F)F conformer 3, 2.66 kcal/mol
N 1.7292 1.8605 1.7785
C 1.3881 1.0690 0.7245
O 1.9221 1.1513 -0.3612
C 0.3150 0.0770 1.0382
C -0.1400 -0.7180 0.1051
C -0.5734 -1.4820 -0.8567
C -1.6982 -1.0782 -1.7574
F -2.3374 0.0121 -1.2808
F -2.6062 -2.0894 -1.8255
H 1.1884 1.8729 2.6209
H 2.3808 2.6042 1.6083
H -0.0892 0.0203 2.0411
H -0.1094 -2.4377 -1.0617
H -1.3697 -0.8620 -2.7731